**Calculated bonds broken and formed (isolated molecules, 298.15 K, bond dissociation enthalpies in kcal/mol, ±0.5 kcal/mol)**

CC(C)BCC1CCC1 + CCl (chloromethane) → CC1CCC1 (methylcyclobutane) + CC(C)BCCl: ΔH -0.9 kcal/mol
  broken: C-C in CC(C)BCC1CCC1 82.3, C-Cl in CCl (chloromethane) 83.6
  formed: C-C in CC1CCC1 (methylcyclobutane) 90.5, C-Cl in CC(C)BCCl 76.3